# Heats of reaction, calculated (gas phase, 298.15 K, machine-learned potential, ±0.9 kcal/mol)

reaction                                                                             heat of reaction (kcal/mol)
CC(C)C1(C(=O)C2CCCCC2)CCCOC1 + methane, C ⇌ CC1(C(=O)C2CCCCC2)CCCOC1 + propane, CCC  -2.9
CC(C)C1(C(=O)C2CCCCC2)CCCOC1 + hydrogen, [H][H] ⇌ CC(C)C1(C(O)C2CCCCC2)CCCOC1        -9.3